Relaxed molecules, computed positions (bohr). Atoms in the order of the SMILES, hydrogens last

atom x y z
C1 1.094 3.809 3.892
C2 1.689 1.095 3.335
O3 1.514 -0.563 4.905
C4 2.569 0.508 0.669
C5 2.321 -2.303 0.059
C6 3.614 -2.884 -2.321
N7 4.633 -3.303 -4.209
C8 -0.411 -3.225 -0.029
O9 -1.758 -2.161 -2.123
C10 -3.156 -0.087 -1.661
C11 -4.555 0.711 -3.988
O12 -3.224 0.969 0.357
H13 -0.672 4.276 2.941
H14 2.562 5.043 3.141
H15 0.890 4.083 5.914
H16 1.544 1.669 -0.686
H17 4.552 1.072 0.540
H18 3.246 -3.366 1.565
H19 -0.457 -5.255 -0.335
H20 -1.351 -2.750 1.731
H21 -5.707 2.351 -3.566
H22 -3.207 1.151 -5.477
H23 -5.729 -0.839 -4.653

Bonds of each atom but hydrogen, with their lengths:
C1: C2 2.834, H13 2.059, H14 2.060, H15 2.051
C2: C1 2.834, O3 2.290, C4 2.868
O3: C2 2.290
C4: C2 2.868, C5 2.887, H16 2.058, H17 2.066
C5: C4 2.887, C6 2.770, C8 2.885, H18 2.062
C6: C5 2.770, N7 2.186
N7: C6 2.186
C8: C5 2.885, O9 2.708, H19 2.053, H20 2.051
O9: C8 2.708, C10 2.543
C10: O9 2.543, C11 2.830, O12 2.279
C11: C10 2.830, H21 2.048, H22 2.056, H23 2.055
O12: C10 2.279

Double bonds: C2=O3, C10=O12
Triple bond: C6#N7

SMILES: CC(=O)C[C@H](C#N)COC(C)=O

atom x y z
C1 5.804 -1.911 -1.975
O2 3.214 -2.546 -1.614
C3 1.858 -0.789 -0.391
C4 -0.731 -1.049 0.196
C5 -1.309 1.174 1.426
S6 -4.078 2.299 2.816
C7 -6.360 0.837 0.755
N8 0.837 2.553 1.503
N9 2.829 1.373 0.397
H10 6.744 -1.652 -0.163
H11 5.981 -0.176 -3.067
H12 6.627 -3.489 -2.992
H13 -1.942 -2.630 -0.194
H14 -8.200 1.531 1.352
H15 -6.315 -1.204 0.957
H16 -6.015 1.374 -1.197
H17 1.056 4.305 2.190

Bonds of each atom but hydrogen, with their lengths:
C1: O2 2.691, H10 2.058, H11 2.058, H12 2.050
O2: C1 2.691, C3 2.534
C3: O2 2.534, C4 2.667, N9 2.498
C4: C3 2.667, C5 2.606, H13 2.029
C5: C4 2.606, S6 3.296, N8 2.552
S6: C5 3.296, C7 3.405
C7: S6 3.405, H14 2.055, H15 2.051, H16 2.054
N8: C5 2.552, N9 2.566, H17 1.895
N9: C3 2.498, N8 2.566

Aromatic bonds: C3:C4, C3:N9, C4:C5, C5:N8, N8:N9

SMILES: COc1cc(SC)[nH]n1

atom x y z
C1 -5.944 3.928 -0.715
C2 -3.665 3.207 0.076
C3 -3.137 0.749 1.371
C4 -1.315 -0.924 -0.144
C5 -0.924 -3.528 0.975
C6 -1.749 -4.202 3.260
C7 0.505 -5.331 -0.685
C8 1.209 0.383 -0.516
C9 1.961 1.241 -2.888
C10 4.270 2.459 -3.211
C11 5.855 2.842 -1.152
C12 5.118 1.996 1.227
C13 2.816 0.774 1.538
H14 -7.588 2.742 -0.437
H15 -6.226 5.721 -1.649
H16 -2.061 4.442 -0.239
H17 -2.312 1.117 3.229
H18 -4.907 -0.266 1.669
H19 -2.139 -1.189 -2.024
H20 -2.790 -2.929 4.468
H21 -1.402 -6.085 3.974
H22 -0.500 -5.622 -2.464
H23 0.750 -7.154 0.232
H24 2.362 -4.574 -1.156
H25 0.728 0.949 -4.494
H26 4.827 3.106 -5.066
H27 7.651 3.784 -1.398
H28 6.345 2.278 2.836
H29 2.266 0.089 3.385

Bonds of each atom but hydrogen, with their lengths:
C1: C2 2.518, H14 2.046, H15 2.041
C2: C1 2.518, C3 2.828, H16 2.049
C3: C2 2.828, C4 2.901, H17 2.066, H18 2.062
C4: C3 2.901, C5 2.861, C8 2.867, H19 2.070
C5: C4 2.861, C6 2.521, C7 2.837
C6: C5 2.521, H20 2.040, H21 2.044
C7: C5 2.837, H22 2.064, H23 2.055, H24 2.060
C8: C4 2.867, C9 2.632, C13 2.637
C9: C8 2.632, C10 2.630, H25 2.046
C10: C9 2.630, C11 2.626, H26 2.042
C11: C10 2.626, C12 2.630, H27 2.043
C12: C11 2.630, C13 2.625, H28 2.043
C13: C8 2.637, C12 2.625, H29 2.045

Double bonds: C1=C2, C5=C6
Aromatic bonds: C8:C9, C8:C13, C9:C10, C10:C11, C11:C12, C12:C13

SMILES: C=CC[C@H](C(=C)C)c1ccccc1